## Computed heats of reaction (isolated molecules, 298.15 K, ±0.7 kcal/mol)

{"reaction": "N#Cc1cccc(C(=O)OCO)c1Cl + Cl → N#Cc1cccc(C(=O)OCO)c1 + ClCl", "reaction_enthalpy_kcal_per_mol": 22.0}
{"reaction": "N#Cc1cccc(C(=O)OC(O)Cl)c1 + Cl → N#Cc1cccc(C(=O)OCO)c1 + ClCl", "reaction_enthalpy_kcal_per_mol": 29.3}
{"reaction": "N#Cc1cccc(C(=O)OC=O)c1 + [H][H] → N#Cc1cccc(C(=O)OCO)c1", "reaction_enthalpy_kcal_per_mol": -15.5}
{"reaction": "N#Cc1cc(C(=O)OCO)ccc1[N+](=O)[O-] + O → N#Cc1cccc(C(=O)OCO)c1 + O[N+](=O)[O-]", "reaction_enthalpy_kcal_per_mol": 22.1}
{"reaction": "O=S(CCl)c1cccs1 + Cl → CS(=O)c1cccs1 + ClCl", "reaction_enthalpy_kcal_per_mol": 24.6}
{"reaction": "CS(=O)c1cc([N+](=O)[O-])cs1 + O → CS(=O)c1cccs1 + O[N+](=O)[O-]", "reaction_enthalpy_kcal_per_mol": 27.8}
{"reaction": "CS(=O)c1cc(Cl)cs1 + Cl → CS(=O)c1cccs1 + ClCl", "reaction_enthalpy_kcal_per_mol": 27.1}
{"reaction": "CS(=O)c1sccc1[N+](=O)[O-] + O → CS(=O)c1cccs1 + O[N+](=O)[O-]", "reaction_enthalpy_kcal_per_mol": 28.9}
{"reaction": "CS(=O)(=O)c1oc(CO)cc1Cl + Cl → CS(=O)(=O)c1ccc(CO)o1 + ClCl", "reaction_enthalpy_kcal_per_mol": 23.5}
{"reaction": "CS(=O)(=O)c1ccc(C(O)Cl)o1 + Cl → CS(=O)(=O)c1ccc(CO)o1 + ClCl", "reaction_enthalpy_kcal_per_mol": 31.2}
{"reaction": "CO + Cc1ccc(S(C)(=O)=O)o1 → CS(=O)(=O)c1ccc(CO)o1 + C", "reaction_enthalpy_kcal_per_mol": -2.8}
{"reaction": "O=S(=O)(CCl)c1ccc(CO)o1 + Cl → CS(=O)(=O)c1ccc(CO)o1 + ClCl", "reaction_enthalpy_kcal_per_mol": 22.8}
{"reaction": "Cc1ccc2ccc(S(C)(=O)=O)nc2c1 + NC=O → CS(=O)(=O)c1ccc2ccc(C(N)=O)cc2n1 + C", "reaction_enthalpy_kcal_per_mol": -7.2}
{"reaction": "CS(=O)(=O)c1ccc2ccc(C(=O)O)cc2n1 + N → CS(=O)(=O)c1ccc2ccc(C(N)=O)cc2n1 + O", "reaction_enthalpy_kcal_per_mol": -0.6}
{"reaction": "CS(=O)(=O)c1cc(Cl)c2ccc(C(N)=O)cc2n1 + Cl → CS(=O)(=O)c1ccc2ccc(C(N)=O)cc2n1 + ClCl", "reaction_enthalpy_kcal_per_mol": 28.3}
{"reaction": "CS(=O)(=O)c1ccc2c([N+](=O)[O-])cc(C(N)=O)cc2n1 + O → CS(=O)(=O)c1ccc2ccc(C(N)=O)cc2n1 + O[N+](=O)[O-]", "reaction_enthalpy_kcal_per_mol": 24.3}
{"reaction": "CC(=O)Nc1ccc(C(O)Cl)[nH]1 + Cl → CC(=O)Nc1ccc(CO)[nH]1 + ClCl", "reaction_enthalpy_kcal_per_mol": 32.7}
{"reaction": "CC(=O)Nc1[nH]c(CO)cc1[N+](=O)[O-] + O → CC(=O)Nc1ccc(CO)[nH]1 + O[N+](=O)[O-]", "reaction_enthalpy_kcal_per_mol": 37.0}
{"reaction": "O=C(CCl)Nc1ccc(CO)[nH]1 + Cl → CC(=O)Nc1ccc(CO)[nH]1 + ClCl", "reaction_enthalpy_kcal_per_mol": 26.7}
{"reaction": "CC(=O)Nc1cc([N+](=O)[O-])c(CO)[nH]1 + O → CC(=O)Nc1ccc(CO)[nH]1 + O[N+](=O)[O-]", "reaction_enthalpy_kcal_per_mol": 32.8}
{"reaction": "CC(=O)O + NC1CCN(Br)C(=O)C1 → CC(=O)NC1CCN(Br)C(=O)C1 + O", "reaction_enthalpy_kcal_per_mol": -5.1}
{"reaction": "O=C(CCl)NC1CCN(Br)C(=O)C1 + Cl → CC(=O)NC1CCN(Br)C(=O)C1 + ClCl", "reaction_enthalpy_kcal_per_mol": 26.6}
{"reaction": "CC + O=CNC1CCN(Br)C(=O)C1 → CC(=O)NC1CCN(Br)C(=O)C1 + C", "reaction_enthalpy_kcal_per_mol": -9.2}
{"reaction": "CC(=O)NC1CCN(Br)C(=O)C1Cl + Cl → CC(=O)NC1CCN(Br)C(=O)C1 + ClCl", "reaction_enthalpy_kcal_per_mol": 26.7}